Calculated positions (Å), relaxed molecules. Atoms in the order of the SMILES, hydrogens last

atom x y z
C1 3.477 -0.478 -1.777
O2 2.763 -1.300 -0.842
C3 1.459 -1.041 -0.760
O4 0.883 -0.207 -1.408
C5 0.806 -1.986 0.227
O6 -0.520 -1.588 0.507
C7 -0.621 -0.460 1.249
N8 0.400 0.120 1.710
C9 -2.066 -0.060 1.383
S10 -2.365 1.630 0.891
C11 -1.845 1.672 -0.790
O12 -3.780 1.834 0.949
O13 -1.490 2.464 1.666
H14 3.409 0.564 -1.480
H15 4.503 -0.823 -1.741
H16 3.062 -0.598 -2.773
H17 1.410 -2.030 1.130
H18 0.737 -2.972 -0.224
H19 0.135 0.966 2.206
H20 -2.387 -0.086 2.424
H21 -2.710 -0.702 0.789
H22 -2.515 1.048 -1.376
H23 -0.817 1.325 -0.867
H24 -1.928 2.712 -1.096

Bonds of each atom but hydrogen, with their lengths:
C1: O2 1.435, H14 1.086, H15 1.083, H16 1.086
O2: C1 1.435, C3 1.332
C3: O2 1.332, O4 1.203, C5 1.514
O4: C3 1.203
C5: C3 1.514, O6 1.412, H17 1.087, H18 1.086
O6: C5 1.412, C7 1.354
C7: O6 1.354, N8 1.261, C9 1.505
N8: C7 1.261, H19 1.016
C9: C7 1.505, S10 1.785, H20 1.090, H21 1.086
S10: C9 1.785, C11 1.760, O12 1.431, O13 1.436
C11: S10 1.760, H22 1.087, H23 1.088, H24 1.087
O12: S10 1.431
O13: S10 1.436

Double bonds: C3=O4, C7=N8, S10=O12, S10=O13

SMILES: COC(=O)COC(=N)CS(C)(=O)=O


atom x y z
C1 1.037 2.201 1.111
N2 0.553 1.825 -0.205
C3 0.437 0.597 -0.538
C4 -0.087 0.303 -1.920
C5 -1.609 0.113 -1.914
C6 -2.333 1.270 -1.232
O7 -1.899 2.534 -1.690
C8 0.688 -0.578 0.348
C9 -0.021 -0.736 1.539
C10 0.191 -1.850 2.343
C11 1.123 -2.811 1.970
C12 1.834 -2.662 0.784
C13 1.609 -1.557 -0.028
H14 0.203 2.589 1.698
H15 1.510 1.390 1.666
H16 1.749 3.015 0.988
H17 0.388 -0.594 -2.319
H18 0.168 1.142 -2.565
H19 -1.945 0.030 -2.949
H20 -1.874 -0.817 -1.406
H21 -2.204 1.195 -0.146
H22 -3.400 1.209 -1.435
H23 -1.013 2.667 -1.325
H24 -0.745 0.013 1.832
H25 -0.369 -1.965 3.260
H26 1.292 -3.674 2.597
H27 2.560 -3.406 0.488
H28 2.158 -1.447 -0.954

Bonds of each atom but hydrogen, with their lengths:
C1: N2 1.452, H14 1.091, H15 1.091, H16 1.088
N2: C1 1.452, C3 1.278
C3: N2 1.278, C4 1.507, C8 1.493
C4: C3 1.507, C5 1.534, H17 1.091, H18 1.089
C5: C4 1.534, C6 1.526, H19 1.091, H20 1.092
C6: C5 1.526, O7 1.413, H21 1.096, H22 1.088
O7: C6 1.413, H23 0.967
C8: C3 1.493, C9 1.395, C13 1.396
C9: C8 1.395, C10 1.390, H24 1.082
C10: C9 1.390, C11 1.390, H25 1.081
C11: C10 1.390, C12 1.391, H26 1.080
C12: C11 1.391, C13 1.390, H27 1.081
C13: C8 1.396, C12 1.390, H28 1.082

Double bond: N2=C3
Aromatic bonds: C8:C9, C8:C13, C9:C10, C10:C11, C11:C12, C12:C13

SMILES: C/N=C(/CCCO)c1ccccc1


atom x y z
C1 -1.930 -1.918 -2.524
C2 -1.017 -0.995 -1.765
O3 -0.927 0.185 -2.029
C4 -0.220 -1.606 -0.632
C5 0.574 -0.550 0.111
C6 -0.352 0.458 0.748
O7 -1.470 0.180 1.112
C8 0.128 1.892 0.876
O9 1.554 2.005 0.973
C10 2.038 1.914 2.217
F11 1.638 0.795 2.840
F12 3.356 1.906 2.153
F13 1.659 2.933 2.992
H14 -2.751 -2.213 -1.869
H15 -2.326 -1.414 -3.400
H16 -1.404 -2.827 -2.814
H17 0.438 -2.372 -1.048
H18 -0.914 -2.117 0.037
H19 1.264 -0.035 -0.554
H20 1.171 -1.001 0.906
H21 -0.141 2.404 -0.046
H22 -0.366 2.374 1.716

Bonds of each atom but hydrogen, with their lengths:
C1: C2 1.504, H14 1.091, H15 1.085, H16 1.090
C2: C1 1.504, O3 1.213, C4 1.514
O3: C2 1.213
C4: C2 1.514, C5 1.516, H17 1.092, H18 1.091
C5: C4 1.516, C6 1.510, H19 1.088, H20 1.092
C6: C5 1.510, O7 1.208, C8 1.518
O7: C6 1.208
C8: C6 1.518, O9 1.434, H21 1.088, H22 1.087
O9: C8 1.434, C10 1.338
C10: O9 1.338, F11 1.342, F12 1.320, F13 1.335
F11: C10 1.342
F12: C10 1.320
F13: C10 1.335

Double bonds: C2=O3, C6=O7

SMILES: CC(=O)CCC(=O)COC(F)(F)F


atom x y z
O1 2.012 2.111 2.200
C2 0.818 2.090 2.059
O3 0.037 3.158 2.320
C4 -0.003 0.913 1.610
C5 0.845 -0.223 1.142
C6 0.450 -1.102 0.228
O7 -0.813 -1.050 -0.307
C8 -0.994 -1.760 -1.501
C9 -0.618 -0.924 -2.708
F10 0.673 -0.587 -2.693
F11 -1.328 0.200 -2.771
F12 -0.846 -1.621 -3.826
H13 0.630 3.859 2.619
H14 -0.696 1.240 0.837
H15 -0.625 0.625 2.462
H16 1.833 -0.334 1.562
H17 1.076 -1.913 -0.120
H18 -0.402 -2.677 -1.529
H19 -2.050 -2.006 -1.585

Bonds of each atom but hydrogen, with their lengths:
O1: C2 1.202
C2: O1 1.202, O3 1.349, C4 1.504
O3: C2 1.349, H13 0.966
C4: C2 1.504, C5 1.493, H14 1.088, H15 1.093
C5: C4 1.493, C6 1.328, H16 1.079
C6: C5 1.328, O7 1.373, H17 1.082
O7: C6 1.373, C8 1.401
C8: O7 1.401, C9 1.516, H18 1.092, H19 1.088
C9: C8 1.516, F10 1.334, F11 1.331, F12 1.337
F10: C9 1.334
F11: C9 1.331
F12: C9 1.337

Double bonds: O1=C2, C5=C6

SMILES: O=C(O)C/C=C\OCC(F)(F)F


atom x y z
C1 -1.936 0.572 -3.128
C2 -1.281 0.932 -2.034
O3 -0.385 0.042 -1.463
C4 0.291 0.462 -0.370
O5 0.184 1.557 0.118
C6 1.147 -0.640 0.177
S7 0.326 -1.453 1.597
C8 0.667 -0.157 2.788
O9 1.193 -2.596 1.948
H10 -1.781 -0.394 -3.582
H11 -2.639 1.257 -3.570
H12 -1.375 1.874 -1.520
H13 2.103 -0.255 0.523
H14 1.283 -1.435 -0.549
H15 0.190 -0.450 3.719
H16 0.266 0.786 2.425
H17 1.748 -0.104 2.918

Bonds of each atom but hydrogen, with their lengths:
C1: C2 1.325, H10 1.079, H11 1.076
C2: C1 1.325, O3 1.386, H12 1.077
O3: C2 1.386, C4 1.352
C4: O3 1.352, O5 1.204, C6 1.499
O5: C4 1.204
C6: C4 1.499, S7 1.831, H13 1.087, H14 1.085
S7: C6 1.831, C8 1.793, O9 1.477
C8: S7 1.793, H15 1.086, H16 1.087, H17 1.090
O9: S7 1.477

Double bonds: C1=C2, C4=O5, S7=O9

SMILES: C=COC(=O)C[S@](C)=O


atom x y z
C1 1.218 -2.079 -0.452
S2 0.017 -1.265 -1.456
O3 0.662 -0.843 -2.666
O4 -1.147 -2.104 -1.517
C5 -0.474 0.224 -0.575
C6 0.612 1.301 -0.590
N7 1.666 1.029 0.386
C8 -1.025 -0.150 0.797
C9 -1.753 0.979 1.475
F10 -2.356 0.556 2.589
F11 -0.922 1.973 1.837
F12 -2.689 1.521 0.692
H13 2.020 -1.384 -0.228
H14 0.744 -2.444 0.453
H15 1.564 -2.915 -1.057
H16 -1.298 0.553 -1.215
H17 1.046 1.312 -1.587
H18 0.127 2.268 -0.434
H19 1.422 1.419 1.286
H20 2.522 1.484 0.099
H21 -1.733 -0.970 0.693
H22 -0.226 -0.461 1.469

Bonds of each atom but hydrogen, with their lengths:
C1: S2 1.764, H13 1.085, H14 1.085, H15 1.088
S2: C1 1.764, O3 1.435, O4 1.436, C5 1.798
O3: S2 1.435
O4: S2 1.436
C5: S2 1.798, C6 1.530, C8 1.525, H16 1.094
C6: C5 1.530, N7 1.462, H17 1.087, H18 1.093
N7: C6 1.462, H19 1.011, H20 1.011
C8: C5 1.525, C9 1.505, H21 1.088, H22 1.089
C9: C8 1.505, F10 1.335, F11 1.345, F12 1.335
F10: C9 1.335
F11: C9 1.345
F12: C9 1.335

Double bonds: S2=O3, S2=O4

SMILES: CS(=O)(=O)[C@H](CN)CC(F)(F)F


atom x y z
C1 -2.364 0.783 -0.693
Si2 -0.855 -0.282 -0.503
C3 -0.976 -1.383 0.997
C4 -0.536 -1.286 -2.041
C5 0.656 0.864 -0.250
C6 0.524 1.588 1.063
O7 -0.275 2.437 1.372
N8 1.469 1.050 1.930
C9 2.305 0.118 1.357
O10 3.133 -0.544 1.923
C11 1.970 0.101 -0.135
Cl12 3.308 0.919 -0.993
H13 -3.261 0.169 -0.771
H14 -2.473 1.452 0.161
H15 -2.300 1.398 -1.591
H16 -1.791 -2.100 0.879
H17 -0.060 -1.954 1.161
H18 -1.176 -0.802 1.898
H19 0.318 -1.954 -1.932
H20 -0.354 -0.643 -2.902
H21 -1.407 -1.904 -2.267
H22 0.659 1.586 -1.067
H23 1.522 1.309 2.902
H24 1.960 -0.920 -0.502

Bonds of each atom but hydrogen, with their lengths:
C1: Si2 1.857, H13 1.090, H14 1.090, H15 1.090
Si2: C1 1.857, C3 1.865, C4 1.864, C5 1.913
C3: Si2 1.865, H16 1.092, H17 1.092, H18 1.091
C4: Si2 1.864, H19 1.090, H20 1.090, H21 1.092
C5: Si2 1.913, C6 1.505, C11 1.524, H22 1.090
C6: C5 1.505, O7 1.206, N8 1.391
O7: C6 1.206
N8: C6 1.391, C9 1.377, H23 1.007
C9: N8 1.377, O10 1.202, C11 1.529
O10: C9 1.202
C11: C5 1.524, C9 1.529, Cl12 1.788, H24 1.085
Cl12: C11 1.788

Double bonds: C6=O7, C9=O10

SMILES: C[Si](C)(C)[C@H]1C(=O)NC(=O)[C@@H]1Cl


atom x y z
N1 2.991 -0.437 -0.581
C2 1.682 -0.773 -0.610
O3 1.289 -1.716 -1.313
C4 0.776 0.009 0.221
C5 -0.546 -0.286 0.231
O6 -1.083 -1.265 -0.492
C7 -1.554 0.479 1.022
C8 -2.453 1.291 0.113
O9 -2.743 2.440 0.332
H10 3.619 -0.923 -1.194
H11 3.313 0.370 -0.084
H12 1.145 0.821 0.825
H13 -0.325 -1.678 -0.986
H14 -2.188 -0.240 1.547
H15 -1.087 1.144 1.742
H16 -2.835 0.762 -0.774

Bonds of each atom but hydrogen, with their lengths:
N1: C2 1.352, H10 1.003, H11 1.001
C2: N1 1.352, O3 1.240, C4 1.457
O3: C2 1.240
C4: C2 1.457, C5 1.355, H12 1.077
C5: C4 1.355, O6 1.330, C7 1.492
O6: C5 1.330, H13 0.995
C7: C5 1.492, C8 1.515, H14 1.093, H15 1.086
C8: C7 1.515, O9 1.205, H16 1.101
O9: C8 1.205

Double bonds: C2=O3, C4=C5, C8=O9

SMILES: NC(=O)/C=C(\O)CC=O